Geometry of CN(CS(=O)(=O)[C@H]1CCCCCO1)c1nn[nH]n1, C9H17N5O3S, computed (gas phase, Å, at the energy minimum):

35
C9H17N5O3S
C -3.713 -1.820 0.700
N -2.313 -2.084 0.398
C -1.323 -1.343 1.110
S -1.150 0.393 0.550
O -1.178 1.226 1.725
O -2.093 0.612 -0.514
C 0.524 0.453 -0.146
C 0.760 1.842 -0.717
C 2.223 2.081 -1.097
C 3.075 2.557 0.076
C 3.266 1.533 1.188
C 1.977 0.946 1.732
O 1.425 -0.010 0.818
C -2.013 -2.454 -0.882
N -0.755 -2.409 -1.392
N -0.847 -2.879 -2.614
N -2.109 -3.176 -2.788
N -2.902 -2.931 -1.747
H -3.817 -1.734 1.779
H -4.312 -2.656 0.352
H -4.062 -0.902 0.225
H -1.596 -1.267 2.160
H -0.338 -1.794 1.013
H 0.515 -0.299 -0.937
H 0.434 2.604 -0.006
H 0.114 1.932 -1.590
H 2.648 1.173 -1.531
H 2.252 2.845 -1.875
H 4.055 2.862 -0.294
H 2.608 3.454 0.495
H 3.803 2.000 2.016
H 3.882 0.703 0.834
H 1.240 1.712 1.976
H 2.177 0.377 2.638
H -2.455 -3.545 -3.656

Rotational constants (GHz): 0.740, 0.245, 0.215